Computed reaction enthalpies from bond strengths (isolated molecules, 298.15 K, bond dissociation enthalpies in kcal/mol, ±0.5 kcal/mol):

O=C1CC(C2CCC2)N1 + BrBr (bromine) -> O=C1CC(Br)N1 + BrC1CCC1 (bromocyclobutane); broken C-C in O=C1CC(C2CCC2)N1 90.8, Br-Br in BrBr (bromine) 46.0; formed C-Br in O=C1CC(Br)N1 69.6, C-Br in BrC1CCC1 (bromocyclobutane) 73.0; ΔH 136.8 - 142.6 = -5.8 kcal/mol

O=C1CC(CO)N1 + [H][H] (hydrogen) -> CC1CC(=O)N1 + O (water); broken C-O in O=C1CC(CO)N1 94.5, H-H in [H][H] (hydrogen) 104.1; formed C-H in CC1CC(=O)N1 101.4, O-H in O (water) 118.6; ΔH 198.6 - 220.0 = -21.4 kcal/mol